**Computed bond lengths and angles of COc1cnncc1OCC1CCNCC1 (gas phase, atoms numbered as in the SMILES, hydrogens last)**

bond     length (Å)
C1-O2    1.420
O2-C3    1.346
C3:C4    1.390
C4:N5    1.338
N5:N6    1.319
N6:C7    1.338
C7:C8    1.391
C8-O9    1.344
O9-C10   1.430
C10-C11  1.517
C11-C12  1.526
C12-C13  1.520
C13-N14  1.458
N14-C15  1.457
C15-C16  1.521
C8:C3    1.397
C16-C11  1.527
C1-H17   1.090
C1-H18   1.090
C1-H19   1.084
C4-H20   1.080
C7-H21   1.079
C10-H22  1.093
C10-H23  1.089
C11-H24  1.096
C12-H25  1.093
C12-H26  1.091
C13-H27  1.089
C13-H28  1.102
N14-H29  1.010
C15-H30  1.102
C15-H31  1.089
C16-H32  1.093
C16-H33  1.092

angle        value (degrees)
C1-O2-C3     116.5
O2-C3-C4     125.8
O2-C3-C8     117.5
C4-C3-C8     116.7
C3-C4-N5     124.0
C4-N5-N6     119.4
N5-N6-C7     119.6
N6-C7-C8     124.2
C7-C8-O9     126.6
C7-C8-C3     116.2
O9-C8-C3     117.2
C8-O9-C10    117.9
O9-C10-C11   112.6
C10-C11-C12  111.6